## Computed reaction energies (isolated molecules, 298.15 K, machine-learned potential, ±3 kJ/mol)

reaction	heat of reaction (kJ/mol)
C=Cc1ccc(N(C)C)o1 + 1,3-butadiene (C=CC=C) ⇌ CN(C)c1ccc(C2CC=CCC2)o1	-150.1
C=Cc1ccc(N(C)C)o1 + water (O) ⇌ CC(O)c1ccc(N(C)C)o1	-31.3